Calculated isomers (gas phase, 298.15 K)

C5H4F2O4 (±2 kJ/mol):

isomer: ΔH relative to the lowest isomer listed (kJ/mol)
- COC(=O)C(=O)C(=O)C(F)F: 92.7
- O=C(O)CC(=O)C(=O)C(F)F: 7.3
- O=C(O)C(=O)CC(=O)C(F)F: 0.0

C13H15NO (±1 kJ/mol):

- CC(=O)C/C=C(\c1ccncc1)C1CC1: 0.9
- CC(=O)C/C=C(/c1ccncc1)C1CC1: 0.0

C9H15NO (±2 kJ/mol):

- CC#C[C@](N)(O)CC1CCC1: 170.4
- C#CCC[C@](N)(O)C1CCC1: 170.1
- CC#CC[C@](N)(O)C1CCC1: 143.3
- C=CC[C@](O)(C#N)CC(C)C: 21.7
- C=CC[C@](O)(C#N)C(C)(C)C: 12.3
- CC(C)C[C@H](N)c1ccco1: 0.0

C17H26N2O4S (±1.4 kJ/mol):

- O=S(=O)(N[C@H]1CCC[C@H]2COCC[C@@H]2C1)[C@H]1CCCc2ncoc21: 11.0
- O=S(=O)(N[C@H]1CCC[C@H]2COCC[C@H]2C1)[C@H]1CCCc2ncoc21: 7.4
- O=S(=O)(N[C@H]1CCC[C@H]2COCC[C@H]2C1)[C@@H]1CCCc2ncoc21: 0.5
- O=S(=O)(N[C@H]1CCC[C@H]2COCC[C@@H]2C1)[C@@H]1CCCc2ncoc21: 0.0

C5H8N2O4 (±0.9 kJ/mol):

- CC(=O)N/C=C/OC[N+](=O)[O-]: 20.7
- CC(=O)N/C=C\OC[N+](=O)[O-]: 0.0

C7H12O3S (±0.9 kJ/mol):

- CC/C=C\C(=O)OC[S@](C)=O: 8.2
- CC/C=C/C(=O)OC[S@](C)=O: 0.0

C5H10F2O3 (±1.9 kJ/mol):

- COCOCOCC(F)F: 78.5
- COC(CO)(OC)C(F)F: 60.7
- OCCOCOCC(F)F: 56.4
- CO[C@](O)(CCO)C(F)F: 0.0

C2HBrN4O2 (±1.7 kJ/mol):

- O=[N+]([O-])c1[nH]nnc1Br: 285.8
- O=C(O)n1nnnc1Br: 0.0